Geometry (computed, gas phase, Å, at the energy minimum)

48
C18H27OPS
S 3.032 -0.399 1.345
C -1.613 -2.441 0.109
C -2.861 0.840 0.507
H -1.200 -0.238 1.305
H 2.517 -0.562 -4.167
C 1.449 0.054 2.129
H 0.399 -1.223 -1.688
P 1.312 1.762 2.785
H -0.401 0.681 4.191
H 1.868 2.359 0.214
H 2.863 1.439 -0.911
C -1.837 -3.613 -0.609
H 2.921 0.966 -3.408
H -1.284 -2.499 1.140
C -0.507 1.020 -0.294
H 2.275 2.384 4.918
H 0.933 -1.363 0.600
C 2.372 1.519 4.264
H 3.412 1.441 3.950
H -1.680 -4.573 -0.137
C 0.921 0.312 -3.052
H 1.454 2.344 -1.499
C 1.841 1.738 -0.678
H 1.116 -0.703 2.837
H -0.872 1.384 -1.257
O -0.157 0.758 -3.389
C -2.464 -2.302 -2.523
C 1.331 -0.359 0.703
H -0.450 1.892 0.366
C 1.112 -0.399 -1.726
C -0.331 1.594 3.598
H -1.124 1.597 2.852
H -2.370 -0.178 -2.287
H -2.792 -2.240 -3.552
H 2.096 0.620 4.818
H -0.484 2.451 4.254
C -2.240 -1.136 -1.802
H 1.875 0.954 -4.855
H -2.708 1.730 1.119
C -1.801 -1.190 -0.477
H -2.432 -4.452 -2.494
C 2.132 0.432 -3.939
C -2.260 -3.546 -1.931
C -1.551 0.072 0.316
C 0.941 0.517 -0.487
H -3.613 0.214 0.986
H 2.119 -0.821 -1.687
H -3.257 1.163 -0.456
SMILES: CC(=O)C[C@@](C)(C[C@@H](C)c1ccccc1)[C@H]1S[C@H]1P(C)C

49
C16H25FN2O5
H -1.566 0.067 2.369
H -2.848 -1.125 -4.219
H 3.751 0.322 -0.731
F -1.889 -2.577 0.332
C 0.146 2.229 2.347
H -0.891 -0.734 -1.166
H -0.073 -1.542 0.853
C -3.520 0.726 0.583
H 0.575 -0.683 2.231
H 3.671 -3.197 -0.855
C 0.142 -0.547 1.237
H 3.130 -3.077 -2.553
O 2.294 2.179 -1.111
H -2.868 -1.686 1.845
C 3.396 0.785 1.188
O 1.174 -1.654 -1.859
H -0.186 1.944 3.346
H 0.237 3.313 2.303
H -1.269 -1.464 -3.454
C 2.208 -1.691 -1.227
H -1.720 0.192 -3.808
H -0.549 2.067 0.314
C 2.359 -0.915 0.071
H -3.324 1.732 0.216
C -1.165 0.263 1.367
H -3.728 -1.796 0.286
O 1.851 3.579 0.483
O 1.473 1.678 2.247
C -2.115 -0.777 -3.499
C 1.936 1.268 1.031
C 3.385 -2.519 -1.658
C -2.298 -0.181 0.394
C 1.213 0.079 0.350
C -2.744 -0.665 -2.135
H 3.446 0.300 2.164
H -1.767 2.334 1.528
C -2.775 -1.587 0.762
C -0.864 1.762 1.315
H 2.374 -1.662 0.877
H -1.547 0.871 -1.341
H -4.371 0.334 0.033
H 4.116 1.600 1.162
N 2.012 2.455 0.050
H -3.787 0.799 1.640
O -3.901 -0.970 -1.938
N 3.633 -0.190 0.138
H 0.802 0.393 -0.606
H 4.245 -1.877 -1.843
C -1.809 -0.154 -1.057
SMILES: CC(=O)C[C@@](C)(CF)[C@@H]1CCO[C@@]2([N+](=O)[O-])CN[C@H](C(C)=O)[C@H]2C1

49
C16H25FN2O5
C 3.350 1.108 -1.525
O -4.053 0.295 0.328
H -2.730 -1.668 -0.641
H 4.561 0.278 -3.073
C -0.337 -1.933 1.261
C 3.971 1.171 -2.893
O 1.483 -3.087 0.271
H -1.511 0.910 -0.406
H -0.712 1.539 -2.490
H -0.913 2.904 -0.418
H -3.697 -1.302 3.001
F 0.929 0.535 -3.061
C 2.397 2.224 -1.130
H -1.520 -2.566 2.887
C 1.067 0.717 1.239
H -0.918 -3.938 1.954
H -4.973 -2.036 2.067
C 0.162 3.066 -0.479
H 0.331 3.947 -1.101
C 1.571 -0.578 1.862
H -5.112 -0.315 2.529
O -0.328 -2.854 -0.899
H 0.278 1.160 1.851
C -1.275 -0.835 0.742
H 2.304 -1.035 1.198
C -3.752 -0.706 0.944
H 0.635 2.522 -3.097
H 2.722 2.571 -0.150
H 4.611 2.053 -2.953
C -0.807 0.077 -0.382
O 0.571 -1.551 2.211
H -0.907 -0.450 -1.331
C -1.327 -2.933 1.877
C -4.433 -1.103 2.222
O 3.628 0.232 -0.734
H 2.501 3.063 -1.821
H 0.529 3.293 0.521
H 3.197 1.271 -3.652
N -2.531 -2.897 1.064
N 0.353 -2.673 0.105
H 2.050 -0.370 2.815
H 1.922 1.392 1.301
C 0.641 0.569 -0.228
H -1.423 -0.228 1.640
H -2.449 -3.585 0.330
C 0.894 1.853 -1.060
H 1.286 -0.200 -0.657
C 0.369 1.666 -2.475
C -2.606 -1.569 0.436
SMILES: CC(=O)C[C@@](C)(CF)[C@H]1CCO[C@@]2([N+](=O)[O-])CN[C@@H](C(C)=O)[C@@H]2C1

23
C7H9FN4O2
H 3.631 0.524 0.292
C 1.520 0.680 0.543
H -0.600 0.307 2.538
H 0.387 2.484 0.628
N -1.943 -1.367 0.472
H 2.699 0.693 -1.213
C -1.339 0.902 2.011
H -1.306 1.930 2.364
F -2.002 1.662 -0.104
O 1.457 -0.199 1.372
H -2.331 0.494 2.180
C -0.918 -2.050 -1.258
H 0.320 1.672 -0.927
N -0.478 -0.808 -1.103
C 0.308 1.506 0.149
C -1.032 0.911 0.537
H -0.982 -3.962 -2.280
C -0.494 -2.977 -2.327
C 2.791 1.025 -0.177
N -1.137 -0.435 -0.023
H 2.948 2.103 -0.192
O 0.314 -2.691 -3.175
N -1.812 -2.404 -0.306
SMILES: CC(=O)C[C@@](C)(F)n1nnc(C=O)n1

35
C12H20O3
H -0.755 -0.593 -4.943
C 0.290 0.187 2.905
H -0.548 2.231 3.010
C 0.881 0.188 1.460
O 1.461 -0.465 3.430
H -0.627 -0.302 3.227
O 1.167 -1.484 -1.797
H -1.787 0.856 1.607
H 0.466 2.280 0.830
H -2.273 -0.772 1.140
H -2.597 -0.280 -1.661
H 2.386 -0.663 -0.348
O -0.312 0.955 -3.000
H 2.132 -1.608 1.806
C 1.053 1.727 1.560
H 1.488 0.514 -1.327
C 2.049 -0.563 2.116
H 1.033 2.058 3.797
H -0.757 1.224 -0.615
H 0.094 -1.499 0.443
C 0.410 1.716 2.974
H -0.635 -1.975 -3.820
H 3.029 -0.084 2.066
C -0.907 -0.094 -2.868
C -0.984 0.198 -0.314
H -1.463 -1.596 -1.456
C -1.137 -1.030 -4.025
C 1.429 -0.461 -0.837
H 1.811 -1.395 -2.503
H -2.202 -1.242 -4.128
C -2.066 0.231 0.762
H 2.085 2.072 1.506
C 0.312 -0.450 0.203
C -1.531 -0.511 -1.553
H -2.993 0.632 0.353
SMILES: CC(=O)C[C@@H](C)[C@@H](CO)[C@@]12CC[C@@H]1OC2

35
C12H20O3
H -0.612 -2.087 -2.317
C 0.016 -0.808 1.467
H -1.215 1.696 0.571
H -1.004 -1.212 4.293
H -1.148 1.478 -1.874
H 0.248 -3.044 1.499
H -0.040 2.068 -4.367
H 1.298 0.089 0.033
H 0.153 1.737 1.679
O 0.448 2.513 -0.213
C -0.576 0.584 -2.126
C -0.138 1.539 0.644
H 1.269 0.262 3.168
H 1.399 2.383 -0.193
H -1.833 -1.929 2.024
O 1.170 -1.832 2.959
C 0.228 0.100 0.270
H 0.993 -1.758 -1.664
H -2.129 -0.223 1.674
H -1.177 0.480 3.773
C 0.762 1.053 -2.650
C -0.852 -0.515 3.472
C -0.549 -0.406 -0.959
C -1.408 -0.928 2.082
C -0.067 -1.780 -1.423
H 1.698 -2.153 0.953
H -0.240 -2.541 -0.663
C 0.811 -2.113 1.588
H 1.685 2.391 -4.039
H 0.412 3.108 -3.022
C 0.567 -0.527 2.898
H -1.592 -0.513 -0.639
H -1.101 0.124 -2.971
C 0.710 2.227 -3.592
O 1.814 0.536 -2.336
SMILES: CC(=O)C[C@@H](C)[C@@H](CO)[C@]12CC[C@H]1OC2